Computed conformers (isolated molecules, atoms numbered as in the SMILES, hydrogens last, ±0.4 kJ/mol)

CNC1(NC)COCO1

conformer	shape	ΔE (kJ/mol)
1	C1-N2-C3-N4 -176°; N2-C3-N4-C5 173°	0.0
2	C1-N2-C3-N4 64°; N2-C3-N4-C5 176°	0.1
3	C1-N2-C3-N4 -66°; N2-C3-N4-C5 -64°	2.2
4	C1-N2-C3-N4 174°; N2-C3-N4-C5 56°	2.2
5	C1-N2-C3-N4 159°; N2-C3-N4-C5 179°	2.8

CN[C@]1(NC=O)NCC[C@H]2[C@H]1[C@H]1CCCC[C@]21CN

conformer	shape	ΔE (kJ/mol)
1	C1-N2-C3-N4 50°; N2-C3-N4-C5 51°; C3-N4-C5-O6 -1°; C16-C17-C18-N19 -63°; C17-C18-N19-H44 69°	0.0
2	C1-N2-C3-N4 -169°; N2-C3-N4-C5 -77°; C3-N4-C5-O6 2°; C16-C17-C18-N19 -64°; C17-C18-N19-H44 75°; N2 on C3 equatorial; N4 on C3 axial; C17 on C10 equatorial; C12 on C11 equatorial; C11 on C12 equatorial; C18 on C17 axial; C10 on C17 equatorial; hydrogen bond N7-H···O6 2.25 Å	9.8
3	C1-N2-C3-N4 76°; N2-C3-N4-C5 -161°; C3-N4-C5-O6 3°; C16-C17-C18-N19 -64°; C17-C18-N19-H44 -175°; hydrogen bond N7-H···O6 2.06 Å	14.9
4	C1-N2-C3-N4 -64°; N2-C3-N4-C5 -161°; C3-N4-C5-O6 -1°; C16-C17-C18-N19 -62°; C17-C18-N19-H44 -48°; hydrogen bond N7-H···O6 2.13 Å	15.1
5	C1-N2-C3-N4 -70°; N2-C3-N4-C5 -56°; C3-N4-C5-O6 176°; C16-C17-C18-N19 -63°; C17-C18-N19-H44 176°; N2 on C3 equatorial; N4 on C3 axial; C17 on C10 equatorial; C12 on C11 equatorial; C11 on C12 equatorial; C18 on C17 axial; C10 on C17 equatorial	15.9